Computed weakest bonds (gas phase, 298.15 K, from a machine-learned potential, ±0.5 kcal/mol)

molecule: weakest bond | bond dissociation enthalpy (kcal/mol)
O=[N+]([O-])N1CCNCC1: N-N | 48.1
O=[N+]([O-])OCC(F)(F)F: N-O | 38.8
CCC(=O)OOC(C)=O: O-O | 35.2
COOC[Si](C)(C)C: O-O | 29.9